Computed positions (Å) and forces (eV/Å, ±0.009), a distorted molecule. Atoms in the order of the SMILES, hydrogens last

## O=C(O)[C@@H]1C=COC1

Energy above the relaxed shape: 1.587 eV

atom x y z Fx Fy Fz
O1 -0.504 1.905 -1.138 0.920 0.359 -0.917
C2 0.416 1.215 -0.788 -1.242 -1.982 3.050
O3 1.636 1.035 -1.189 0.675 5.424 -6.872
C4 0.410 0.232 0.361 -1.251 -0.320 1.005
C5 0.480 -1.188 -0.151 -0.050 -0.002 0.024
C6 -0.683 -1.780 0.116 -0.016 0.007 0.022
O7 -1.583 -1.023 0.795 -0.038 -0.050 -0.007
C8 -0.917 0.216 1.129 0.076 -0.137 0.133
H9 1.537 1.849 -2.139 1.104 -3.307 3.493
H10 1.257 0.479 1.003 -0.093 -0.001 0.016
H11 1.308 -1.613 -0.691 -0.022 0.004 0.023
H12 -1.018 -2.773 -0.131 -0.011 -0.006 -0.003
H13 -1.566 1.037 0.841 -0.003 0.008 -0.012
H14 -0.753 0.220 2.204 -0.048 0.004 0.044

Bond to hydrogen, length, relaxed length, force on H away from its neighbour:
O3–H9 1.255 0.965 -4.876
C4–H10 1.091 1.091 -0.063
C5–H11 1.076 1.076 -0.030
C6–H12 1.077 1.077 0.010
C8–H13 1.085 1.085 0.011
C8–H14 1.087 1.087 0.036